# Conformers of C=C/C=C\[C@@]1(CC)CCNCOC1 (calculated, isolated molecules, atoms numbered as in the SMILES, hydrogens last, ±0.4 kJ/mol)

conformer: shape | ΔE (kJ/mol)
- 1: C1-C2-C3-C4 179°; C3-C4-C5-C6 65°; C4-C5-C6-C7 63° | 0.00
- 2: C1-C2-C3-C4 179°; C3-C4-C5-C6 93°; C4-C5-C6-C7 -57° | 2.28
- 3: C1-C2-C3-C4 178°; C3-C4-C5-C6 -58°; C4-C5-C6-C7 -53° | 5.36
- 4: C1-C2-C3-C4 179°; C3-C4-C5-C6 -56°; C4-C5-C6-C7 -44° | 9.35
- 5: C1-C2-C3-C4 -177°; C3-C4-C5-C6 76°; C4-C5-C6-C7 61° | 13.03